**Enthalpies of homolysis (computed, gas phase, 298.15 K, from a machine-learned potential, ±0.02 eV)**

NCC1CC(=O)N(S)C1

bond  radicals formed                             enthalpy of homolysis (eV)
N-H   [NH]CC1CC(=O)N(S)C1 + hydrogen atom, [H]    4.307
C-H   NC[C]1CC(=O)N(S)C1 + hydrogen atom, [H]     4.209
C-H   NCC1[CH]C(=O)N(S)C1 + hydrogen atom, [H]    4.091
C-H   NCC1[CH]N(S)C(=O)C1 + hydrogen atom, [H]    4.034
C-H   N[CH]C1CC(=O)N(S)C1 + hydrogen atom, [H]    3.943
C-N   amino radical, [NH2] + [CH2]C1CC(=O)N(S)C1  3.684
C-C   [CH2]N + O=C1C[CH]CN1S                      3.474
S-H   NCC1CC(=O)N([S])C1 + hydrogen atom, [H]     3.177
N-S   NCC1C[N]C(=O)C1 + sulfanyl radical, [SH]    3.026

NCC1CC(=O)N(c2ccccc2)C1

bond  radicals formed                                    enthalpy of homolysis (eV)
C-H   NCC1CC(=O)N(c2cc[c]cc2)C1 + hydrogen atom, [H]     4.913
C-H   NCC1CC(=O)N(c2c[c]ccc2)C1 + hydrogen atom, [H]     4.876
C-H   NCC1CC(=O)N(c2[c]cccc2)C1 + hydrogen atom, [H]     4.862
C-N   NCC1C[N]C(=O)C1 + phenyl radical, [c]1ccccc1       4.730
N-H   [NH]CC1CC(=O)N(c2ccccc2)C1 + hydrogen atom, [H]    4.348
C-H   NC[C]1CC(=O)N(c2ccccc2)C1 + hydrogen atom, [H]     4.214
C-H   NCC1[CH]C(=O)N(c2ccccc2)C1 + hydrogen atom, [H]    4.130
C-H   NCC1[CH]N(c2ccccc2)C(=O)C1 + hydrogen atom, [H]    4.045
C-H   N[CH]C1CC(=O)N(c2ccccc2)C1 + hydrogen atom, [H]    4.014
C-N   amino radical, [NH2] + [CH2]C1CC(=O)N(c2ccccc2)C1  3.752
C-C   [CH2]N + O=C1C[CH]CN1c1ccccc1                      3.539

NCC1CNC(=O)C1

bond  radicals formed                          enthalpy of homolysis (eV)
N-H   NCC1C[N]C(=O)C1 + hydrogen atom, [H]     4.689
N-H   [NH]CC1CNC(=O)C1 + hydrogen atom, [H]    4.316
C-H   NC[C]1CNC(=O)C1 + hydrogen atom, [H]     4.204
C-H   NCC1[CH]C(=O)NC1 + hydrogen atom, [H]    4.160
C-H   NCC1[CH]NC(=O)C1 + hydrogen atom, [H]    4.054
C-H   N[CH]C1CNC(=O)C1 + hydrogen atom, [H]    4.017
C-N   amino radical, [NH2] + [CH2]C1CNC(=O)C1  3.745
C-C   [CH2]N + O=C1C[CH]CN1                    3.517